Effects of one substituent, calculated (gas phase, 298.15 K, from a machine-learned potential, ±2 kJ/mol):

Bond dissociation enthalpy

substituent	molecule	product	bond dissociation enthalpy (kJ/mol)
2-furyl	C1=CCC(c2ccco2)CC1	C1=CC[C](c2ccco2)CC1 + [H]	350
formyl	O=CC1CC=CCC1	O=C[C]1CC=CCC1 + [H]	363
propynyl	CC#CC1CC=CCC1	CC#C[C]1CC=CCC1 + [H]	364
dimethylamino	CN(C)C1CC=CCC1	CN(C)[C]1CC=CCC1 + [H]	384
mercapto	SC1CC=CCC1	S[C]1CC=CCC1 + [H]	391

substituent	molecule	product	bond dissociation enthalpy (kJ/mol)
tert-butyl	COP(=O)(CC(O)CC(C)(C)C)OC	COP(=O)(C[CH]CC(C)(C)C)OC + [OH]	403
nitro	COP(=O)(CC(O)C[N+](=O)[O-])OC	COP(=O)(C[CH]C[N+](=O)[O-])OC + [OH]	403
chloro	COP(=O)(CC(O)CCl)OC	COP(=O)(C[CH]CCl)OC + [OH]	405
H	COP(=O)(CC(C)O)OC	C[CH]CP(=O)(OC)OC + [OH]	408
cyano	COP(=O)(CC(O)CC#N)OC	COP(=O)(C[CH]CC#N)OC + [OH]	416

Deprotonation enthalpy

substituent	molecule	product	deprotonation enthalpy (kJ/mol)
methylsulfonyl	CC(=O)C1CN(S(C)(=O)=O)CCO1	CC(=O)[C-]1CN(S(C)(=O)=O)CCO1	1490
acetamido	CC(=O)NN1CCOC(C(C)=O)C1	CC(=O)NN1CCO[C-](C(C)=O)C1	1492
fluoro	CC(=O)C1CN(F)CCO1	CC(=O)[C-]1CN(F)CCO1	1500
carboxy	CC(=O)C1CN(C(=O)O)CCO1	CC(=O)[C-]1CN(C(=O)O)CCO1	1503
aminomethyl	CC(=O)C1CN(CN)CCO1	CC(=O)[C-]1CN(CN)CCO1	1527